**Proton affinity by substituent (computed, isolated molecules, 298.15 K, ±0.7 kcal/mol)**

substituent,molecule,product,proton affinity (kcal/mol)
nitro,Nc1ccc(NC(=O)N[N+](=O)[O-])cc1,Nc1ccc(NC(=[OH+])N[N+](=O)[O-])cc1,207.8
phenoxy,Nc1ccc(NC(=O)NOc2ccccc2)cc1,Nc1ccc(NC(=[OH+])NOc2ccccc2)cc1,220.0
methoxy,CONC(=O)Nc1ccc(N)cc1,CONC(=[OH+])Nc1ccc(N)cc1,221.0
H,NC(=O)Nc1ccc(N)cc1,NC(=[OH+])Nc1ccc(N)cc1,221.0
ethyl,CCNC(=O)Nc1ccc(N)cc1,CCNC(=[OH+])Nc1ccc(N)cc1,227.2
benzyl,Nc1ccc(NC(=O)NCc2ccccc2)cc1,Nc1ccc(NC(=[OH+])NCc2ccccc2)cc1,230.3